Calculated deprotonation enthalpies (gas phase, 298.15 K, ±0.02 eV)

O=Cc1cocc1O:

| ion formed | atom | deprotonation enthalpy (eV) |
| --- | --- | --- |
| O=Cc1cocc1[O-] | O | 15.008 |

OCc1cocc1Br:

| ion formed | atom | deprotonation enthalpy (eV) |
| --- | --- | --- |
| [O-]Cc1cocc1Br | O | 15.923 |

OCc1cocc1F:

| ion formed | atom | deprotonation enthalpy (eV) |
| --- | --- | --- |
| [O-]Cc1cocc1F | O | 15.935 |

OCc1cocc1S:

| ion formed | atom | deprotonation enthalpy (eV) |
| --- | --- | --- |
| OCc1cocc1[S-] | S | 14.419 |

Oc1cocc1Cc1ccccc1:

| ion formed | atom | deprotonation enthalpy (eV) |
| --- | --- | --- |
| [O-]c1cocc1Cc1ccccc1 | O | 15.111 |

Oc1cocc1Cl:

| ion formed | atom | deprotonation enthalpy (eV) |
| --- | --- | --- |
| [O-]c1cocc1Cl | O | 15.051 |

Oc1cocc1F:

| ion formed | atom | deprotonation enthalpy (eV) |
| --- | --- | --- |
| [O-]c1cocc1F | O | 15.108 |

Oc1cocc1O:

| ion formed | atom | deprotonation enthalpy (eV) |
| --- | --- | --- |
| [O-]c1cocc1O | O | 14.885 |